Conformers (computed, isolated molecules, atoms numbered as in the SMILES, hydrogens last, from a machine-learned potential, ±0.4 kJ/mol)

O=S(=O)(c1c[nH]nn1)[C@H]1CO[C@H]2SC[C@@H]21

{"conformer": "1", "shape": "O1-S2-C4-C5 -8°; O1-S2-C9-C10 68°", "relative_energy_kj_per_mol": 0.0}
{"conformer": "2", "shape": "O1-S2-C4-C5 12°; O1-S2-C9-C10 -180°", "relative_energy_kj_per_mol": 2.4}
{"conformer": "3", "shape": "O1-S2-C4-C5 2°; O1-S2-C9-C10 -173°", "relative_energy_kj_per_mol": 3.8}
{"conformer": "4", "shape": "O1-S2-C4-C5 -3°; O1-S2-C9-C10 51°", "relative_energy_kj_per_mol": 4.0}

O=S(=O)(c1c[nH]nn1)[C@H]1CO[C@@H]2SC[C@@H]12

{"conformer": "1", "shape": "O1-S2-C4-C5 124°; O1-S2-C9-C10 -72°", "relative_energy_kj_per_mol": 0.0}
{"conformer": "2", "shape": "O1-S2-C4-C5 12°; O1-S2-C9-C10 -71°", "relative_energy_kj_per_mol": 1.4}
{"conformer": "3", "shape": "O1-S2-C4-C5 6°; O1-S2-C9-C10 179°", "relative_energy_kj_per_mol": 3.5}

O=S(=O)(c1cc(/N=C/[C@]23CCCC[C@@H]2CCCS3)on1)C1CC1

{"conformer": "1", "shape": "O1-S2-C4-C5 47°; C5-C6-N7-C8 176°; N7-C8-C9-C10 141°; O1-S2-C21-C22 -166°; C8 on C9 axial; S18 on C9 equatorial; C15 on C14 equatorial; C8 on C9 axial; C10 on C9 equatorial; C13 on C14 equatorial", "relative_energy_kj_per_mol": 0.0}
{"conformer": "2", "shape": "O1-S2-C4-C5 92°; C5-C6-N7-C8 -167°; N7-C8-C9-C10 -6°; O1-S2-C21-C22 -98°; C8 on C9 axial; S18 on C9 equatorial; C15 on C14 equatorial; C8 on C9 axial; C10 on C9 equatorial; C13 on C14 equatorial", "relative_energy_kj_per_mol": 7.5}
{"conformer": "3", "shape": "O1-S2-C4-C5 86°; C5-C6-N7-C8 -173°; N7-C8-C9-C10 -7°; O1-S2-C21-C22 33°; C8 on C9 axial; S18 on C9 equatorial; C15 on C14 equatorial; C8 on C9 axial; C10 on C9 equatorial; C13 on C14 equatorial", "relative_energy_kj_per_mol": 7.6}
{"conformer": "4", "shape": "O1-S2-C4-C5 27°; C5-C6-N7-C8 -180°; N7-C8-C9-C10 -8°; O1-S2-C21-C22 -35°; C8 on C9 axial; S18 on C9 equatorial; C15 on C14 equatorial; C8 on C9 axial; C10 on C9 equatorial; C13 on C14 equatorial", "relative_energy_kj_per_mol": 8.2}

O=S(=O)(c1cc(/N=C\[C@]23CCCC[C@H]2CCCS3)on1)C1CC1

{"conformer": "1", "shape": "O1-S2-C4-C5 129°; C5-C6-N7-C8 -77°; N7-C8-C9-C10 -37°; O1-S2-C21-C22 -101°; C8 on C9 axial; S18 on C9 equatorial; C15 on C14 axial; C8 on C9 equatorial; C10 on C9 axial; C13 on C14 equatorial", "relative_energy_kj_per_mol": 0.0}
{"conformer": "2", "shape": "O1-S2-C4-C5 62°; C5-C6-N7-C8 119°; N7-C8-C9-C10 -29°; O1-S2-C21-C22 33°; C8 on C9 axial; S18 on C9 equatorial; C15 on C14 axial; C8 on C9 equatorial; C10 on C9 axial; C13 on C14 equatorial", "relative_energy_kj_per_mol": 2.2}
{"conformer": "3", "shape": "O1-S2-C4-C5 67°; C5-C6-N7-C8 120°; N7-C8-C9-C10 -30°; O1-S2-C21-C22 -98°; C8 on C9 axial; S18 on C9 equatorial; C15 on C14 axial; C8 on C9 equatorial; C10 on C9 axial; C13 on C14 equatorial", "relative_energy_kj_per_mol": 2.7}
{"conformer": "4", "shape": "O1-S2-C4-C5 58°; C5-C6-N7-C8 -112°; N7-C8-C9-C10 143°; O1-S2-C21-C22 -36°", "relative_energy_kj_per_mol": 11.8}
{"conformer": "5", "shape": "O1-S2-C4-C5 -34°; C5-C6-N7-C8 78°; N7-C8-C9-C10 -82°; O1-S2-C21-C22 -35°", "relative_energy_kj_per_mol": 20.6}

O=S(=O)(c1cc(/N=C\[C@]23CCCC[C@@H]2CCCS3)on1)C1CC1

{"conformer": "1", "shape": "O1-S2-C4-C5 26°; C5-C6-N7-C8 -124°; N7-C8-C9-C10 -86°; O1-S2-C21-C22 -99°; C8 on C9 axial; S18 on C9 equatorial; C15 on C14 equatorial; C8 on C9 axial; C10 on C9 equatorial; C13 on C14 equatorial", "relative_energy_kj_per_mol": 0.0}
{"conformer": "2", "shape": "O1-S2-C4-C5 -138°; C5-C6-N7-C8 -127°; N7-C8-C9-C10 -85°; O1-S2-C21-C22 32°; C8 on C9 axial; S18 on C9 equatorial; C15 on C14 equatorial; C8 on C9 axial; C10 on C9 equatorial; C13 on C14 equatorial", "relative_energy_kj_per_mol": 0.4}
{"conformer": "3", "shape": "O1-S2-C4-C5 122°; C5-C6-N7-C8 83°; N7-C8-C9-C10 -82°; O1-S2-C21-C22 -102°; C8 on C9 axial; S18 on C9 equatorial; C15 on C14 equatorial; C8 on C9 axial; C10 on C9 equatorial; C13 on C14 equatorial", "relative_energy_kj_per_mol": 1.9}
{"conformer": "4", "shape": "O1-S2-C4-C5 60°; C5-C6-N7-C8 84°; N7-C8-C9-C10 -80°; O1-S2-C21-C22 -98°; C8 on C9 axial; S18 on C9 equatorial; C15 on C14 equatorial; C8 on C9 axial; C10 on C9 equatorial; C13 on C14 equatorial", "relative_energy_kj_per_mol": 1.9}
{"conformer": "5", "shape": "O1-S2-C4-C5 134°; C5-C6-N7-C8 82°; N7-C8-C9-C10 -81°; O1-S2-C21-C22 36°; C8 on C9 axial; S18 on C9 equatorial; C15 on C14 equatorial; C8 on C9 axial; C10 on C9 equatorial; C13 on C14 equatorial", "relative_energy_kj_per_mol": 2.4}

O=S(=O)(c1cc(/N=N/[C@H]2CCCO2)ccn1)C1CCNCC1

{"conformer": "1", "shape": "O1-S2-C4-C5 15°; C5-C6-N7-N8 -20°; N7-N8-C9-C10 119°; O1-S2-C17-C18 -79°; S2 on C17 axial", "relative_energy_kj_per_mol": 0.0}
{"conformer": "2", "shape": "O1-S2-C4-C5 117°; C5-C6-N7-N8 -159°; N7-N8-C9-C10 112°; O1-S2-C17-C18 178°; S2 on C17 axial", "relative_energy_kj_per_mol": 4.7}
{"conformer": "3", "shape": "O1-S2-C4-C5 125°; C5-C6-N7-N8 16°; N7-N8-C9-C10 120°; O1-S2-C17-C18 -89°; S2 on C17 axial", "relative_energy_kj_per_mol": 5.5}
{"conformer": "4", "shape": "O1-S2-C4-C5 -1°; C5-C6-N7-N8 158°; N7-N8-C9-C10 120°; O1-S2-C17-C18 -174°; S2 on C17 axial", "relative_energy_kj_per_mol": 6.0}
{"conformer": "5", "shape": "O1-S2-C4-C5 0°; C5-C6-N7-N8 -157°; N7-N8-C9-C10 -101°; O1-S2-C17-C18 -172°; S2 on C17 axial", "relative_energy_kj_per_mol": 7.2}